Bonds broken and formed, calculated (gas phase, 298.15 K, bond dissociation enthalpies in kcal/mol, from a machine-learned potential, ±0.5 kcal/mol)

N#Cc1cccnn1 + C → Cc1cnnc(C#N)c1 + [H][H]; broken C-H in N#Cc1cccnn1 112.3, C-H in C 104.7; formed C-C in Cc1cnnc(C#N)c1 104.6, H-H in [H][H] 104.1; ΔH 217.0 - 208.7 = 8.3 kcal/mol